Electron affinities of radicals, calculated (gas phase, 298.15 K, ±0.02 eV):

radical	anion	electron affinity (eV)
[O]OCc1ccncc1	[O-]OCc1ccncc1	1.794
[O]Cc1ccc2ccc(S)cc2n1	[O-]Cc1ccc2ccc(S)cc2n1	2.368
OCc1ccc2ccc([S])cc2n1	OCc1ccc2ccc([S-])cc2n1	2.803